**Calculated conformers of C1C[C@H]2C[C@H]3C[C@H]3C[C@H]2S1 (gas phase, atoms numbered as in the SMILES, hydrogens last, machine-learned potential, ±0.4 kJ/mol)**

conformer: shape; ΔE (kJ/mol)
- 1: differs in other angles; 0.00
- 2: differs in other angles; 1.49
- 3: differs in other angles; 5.20
- 4: differs in other angles; 8.95